Reaction energies (computed, gas phase, 298.15 K, machine-learned potential, ±3 kJ/mol)

| reaction | type | reaction enthalpy (kJ/mol) |
| --- | --- | --- |
| CC(=O)OOC(=O)Cc1ccc(C#N)cc1 + chlorine (ClCl) ⇌ N#Cc1ccc(CC(=O)OOC(=O)CCl)cc1 + hydrogen chloride (Cl) | chlorination of a saturated carbon | -87 |
| CC(=O)OOC(=O)Cc1ccc(C#N)cc1 + water (O) ⇌ CC(=O)OOC(=O)Cc1ccc(C(N)=O)cc1 | addition of water to the C≡N bond | -73 |
| CC(=O)OOC(=O)Cc1ccc(C#N)cc1 + nitric acid (O[N+](=O)[O-]) ⇌ CC(=O)OOC(=O)Cc1ccc(C#N)c([N+](=O)[O-])c1 + water (O) | nitration of the aromatic ring with nitric acid | -97 |
| CC(=O)OOC(=O)Cc1ccc(C#N)cc1 + chlorine (ClCl) ⇌ CC(=O)OOC(=O)Cc1ccc(C#N)cc1Cl + hydrogen chloride (Cl) | chlorination of the aromatic ring | -119 |
| CC(=O)OOC(=O)Cc1ccc(C#N)cc1 + methane (C) ⇌ CC(=O)OOC=O + CCc1ccc(C#N)cc1 | exchange of groups with methane | 37 |
| CC(=O)OOC(=O)Cc1ccc(C#N)cc1 + methane (C) ⇌ hydrogen cyanide (C#N) + CC(=O)OOC(=O)Cc1ccc(C)cc1 | exchange of groups with methane | 38 |
| CC(=O)OOC(=O)Cc1ccc(C#N)cc1 + nitric acid (O[N+](=O)[O-]) ⇌ CC(=O)OOC(=O)Cc1ccc(C#N)cc1[N+](=O)[O-] + water (O) | nitration of the aromatic ring with nitric acid | -108 |
| CC(=O)OOC(=O)Cc1ccc(C#N)cc1 + chlorine (ClCl) ⇌ CC(=O)OOC(=O)C(Cl)c1ccc(C#N)cc1 + hydrogen chloride (Cl) | chlorination of a saturated carbon | -98 |
| NC(S)C(=O)OCS + methane (C) ⇌ CC(=O)OCS + NCS | exchange of groups with methane | 8 |
| NC(S)C(=O)OCS + chlorine (ClCl) ⇌ NC(S)C(=O)OC(S)Cl + hydrogen chloride (Cl) | chlorination of a saturated carbon | -108 |
| NC(S)C(=O)OCS + methane (C) ⇌ CC(N)S + O=COCS | exchange of groups with methane | 27 |
| NC(S)C(=O)OCS + water (O) ⇌ NC(S)C(=O)O + OCS | hydrolysis of the C(=O)-O bond | 11 |
| NC(S)C(=O)OCS + chlorine (ClCl) ⇌ NC(S)(Cl)C(=O)OCS + hydrogen chloride (Cl) | chlorination of a saturated carbon | -115 |
| CCCOC(=O)C(N)C(=O)OC + water (O) ⇌ CCCOC(=O)C(N)C(=O)O + methanol (CO) | hydrolysis of the C(=O)-O bond | 16 |
| CCCOC(=O)C(N)C(=O)OC + chlorine (ClCl) ⇌ COC(=O)C(N)C(=O)OCCCCl + hydrogen chloride (Cl) | chlorination of a saturated carbon | -116 |
| CCCOC(=O)C(N)C(=O)OC + methane (C) ⇌ CCCOC(C)=O + COC(=O)CN | exchange of groups with methane | 6 |
| CCCOC(=O)C(N)C(=O)OC + water (O) ⇌ 1-propanol (CCCO) + COC(=O)C(N)C(=O)O | hydrolysis of the C(=O)-O bond | 20 |
| CCCOC(=O)C(N)C(=O)OC + methane (C) ⇌ CCCOC(=O)C(C)N + methyl formate (COC=O) | exchange of groups with methane | 25 |
| CCCOC(=O)C(N)C(=O)OC + chlorine (ClCl) ⇌ COC(=O)C(N)C(=O)OCC(C)Cl + hydrogen chloride (Cl) | chlorination of a saturated carbon | -127 |
| Nc1ccc(CC(=O)OP(=O)(O)O)cc1 + nitric acid (O[N+](=O)[O-]) ⇌ Nc1ccc(CC(=O)OP(=O)(O)O)cc1[N+](=O)[O-] + water (O) | nitration of the aromatic ring with nitric acid | -130 |
| Nc1ccc(CC(=O)OP(=O)(O)O)cc1 + methane (C) ⇌ acetyl phosphate (CC(=O)OP(=O)(O)O) + Cc1ccc(N)cc1 | exchange of groups with methane | 11 |
| Nc1ccc(CC(=O)OP(=O)(O)O)cc1 + chlorine (ClCl) ⇌ Nc1ccc(CC(=O)OP(=O)(O)O)c(Cl)c1 + hydrogen chloride (Cl) | chlorination of the aromatic ring | -124 |
| Nc1ccc(CC(=O)OP(=O)(O)O)cc1 + methane (C) ⇌ CCc1ccc(N)cc1 + O=COP(=O)(O)O | exchange of groups with methane | 48 |
| Nc1ccc(CC(=O)OP(=O)(O)O)cc1 + chlorine (ClCl) ⇌ Nc1ccc(CC(=O)OP(=O)(O)O)cc1Cl + hydrogen chloride (Cl) | chlorination of the aromatic ring | -126 |
| Nc1ccc(CC(=O)OP(=O)(O)O)cc1 + water (O) ⇌ Nc1ccc(CC(=O)O)cc1 + phosphoric acid (O=P(O)(O)O) | hydrolysis of the phosphate | -11 |
| Nc1ccc(CC(=O)OP(=O)(O)O)cc1 + chlorine (ClCl) ⇌ Nc1ccc(C(Cl)C(=O)OP(=O)(O)O)cc1 + hydrogen chloride (Cl) | chlorination of a saturated carbon | -102 |
| Nc1ccc(CC(=O)OP(=O)(O)O)cc1 + nitric acid (O[N+](=O)[O-]) ⇌ Nc1ccc(CC(=O)OP(=O)(O)O)c([N+](=O)[O-])c1 + water (O) | nitration of the aromatic ring with nitric acid | -119 |
| CC(C)(C)CNC(=O)C(N)Cl + methane (C) ⇌ CC(C)(C)CNC=O + CC(N)Cl | exchange of groups with methane | 25 |
| CC(C)(C)CNC(=O)C(N)Cl + water (O) ⇌ CC(C)(C)CNC(=O)C(N)O + hydrogen chloride (Cl) | exchange of chlorine for hydroxyl | -3 |
| CC(C)(C)CNC(=O)C(N)Cl + chlorine (ClCl) ⇌ CC(C)(C)C(Cl)NC(=O)C(N)Cl + hydrogen chloride (Cl) | chlorination of a saturated carbon | -117 |
| CC(C)(C)CNC(=O)C(N)Cl + methane (C) ⇌ ethane (CC) + CC(C)CNC(=O)C(N)Cl | exchange of groups with methane | 23 |
| CC(C)(C)CNC(=O)C(N)Cl + water (O) ⇌ CC(C)(C)CN + NC(Cl)C(=O)O | hydrolysis of the C(=O)-N bond | 44 |
| CC(C)(C)CNC(=O)C(N)Cl + chlorine (ClCl) ⇌ CC(C)(C)CNC(=O)C(N)(Cl)Cl + hydrogen chloride (Cl) | chlorination of a saturated carbon | -113 |
| FC(F)(F)C1CCC(Br)CC1 ⇌ FC(F)(F)C1CC=CCC1 + hydrogen bromide (Br) | loss of hydrogen bromide | 74 |
| FC(F)(F)C1CCC(Br)CC1 + hydrogen chloride (Cl) ⇌ FC(F)(F)C1CCC(Cl)CC1 + hydrogen bromide (Br) | exchange of bromine for chlorine | 8 |
| FC(F)(F)C1CCC(Br)CC1 + chlorine (ClCl) ⇌ FC(F)(F)C1CCC(Br)C(Cl)C1 + hydrogen chloride (Cl) | chlorination of a saturated carbon | -127 |
| FC(F)(F)C1CCC(Br)CC1 + methane (C) ⇌ CC1CCC(Br)CC1 + fluoroform (FC(F)F) | exchange of groups with methane | 38 |
| FC(F)(F)C1CCC(Br)CC1 + chlorine (ClCl) ⇌ FC(F)(F)C1CCC(Cl)(Br)CC1 + hydrogen chloride (Cl) | chlorination of a saturated carbon | -118 |
| FC(F)(F)C1CCC(Br)CC1 + ammonia (N) ⇌ NC1CCC(C(F)(F)F)CC1 + hydrogen bromide (Br) | exchange of bromine for amino | 20 |